# Enthalpies of isomers of C4H6BrF2N (computed, gas phase, 298.15 K, from a machine-learned potential, ±0.8 kJ/mol)

{"isomer": "FC(F)[C@H]1NC[C@@H]1Br", "delta_h_relative_to_the_lowest_isomer_listed_kj_per_mol": 0}
{"isomer": "FC(F)[C@H]1NC[C@H]1Br", "delta_h_relative_to_the_lowest_isomer_listed_kj_per_mol": 4}